# Geometry, calculated (isolated molecules, Å, at the energy minimum)

39
C12H20N2O4S
H -0.713 -3.342 -2.526
C -0.655 -1.555 -1.357
C 0.597 -3.578 -0.849
H -1.941 -0.569 1.414
H -1.700 2.929 0.178
H 1.803 -3.491 0.937
H -0.307 3.638 -0.616
C 1.099 1.554 -1.269
O -0.929 -0.116 -3.305
H -1.866 1.188 1.595
C -0.303 1.521 -0.665
O 2.562 0.043 1.442
H -2.636 0.471 0.165
H -0.299 -0.833 3.252
C -1.604 -0.877 -2.310
H 1.365 0.566 -1.655
H 0.996 2.928 1.263
H -2.255 -0.177 -1.797
H -0.267 3.797 1.813
H -0.304 -0.694 -3.748
N -0.496 0.378 0.239
O 2.098 2.047 -0.402
C -0.620 2.834 0.059
N -0.010 2.917 1.385
C 0.771 -1.656 0.579
C 1.122 -2.970 0.281
C 0.517 -0.150 3.032
C -1.809 0.369 0.879
H 1.099 0.032 3.934
C -0.281 -2.867 -1.653
H -0.993 1.474 -1.518
H 2.334 1.342 0.217
H 1.063 2.233 -2.121
H -2.236 -1.636 -2.777
C -0.120 -0.922 -0.219
H 0.181 0.779 2.577
O 2.219 -2.058 2.679
H 0.861 -4.597 -1.090
S 1.658 -0.952 1.959
SMILES: CN(c1c(CO)cccc1S(C)(=O)=O)[C@@H](CN)CO